## Tautomeric equilibria, calculated (gas phase, 298.15 K, ±1.9 kJ/mol)

| tautomer A | tautomer B | ΔH (A to B) (kJ/mol) | ΔG (A to B) (kJ/mol) | B at equilibrium (%) |
| --- | --- | --- | --- | --- |
| CSC(O)C(=O)OCC=O | CSC(O)=C(O)OCC=O | 102.3 | 101.6 | <1 |
| CSC(O)C(=O)OCC=O | CSC(=O)C(O)OC=CO | 48.7 | 47.1 | <1 |
| CSC(O)C(=O)OCC=O | CSC(=O)C(O)OCC=O | 27.9 | 26.1 | <1 |
| CSC(O)C(=O)OCC=O | CSC(O)=C(O)OC=CO | 123.9 | 121.3 | <1 |